## Conformers of CC(=O)CC(=S)OCCN (computed, gas phase, atoms numbered as in the SMILES, hydrogens last, ±0.4 kJ/mol)

| conformer | shape | energy above the lowest (kJ/mol) |
| --- | --- | --- |
| 1 | C1-C2-C4-C5 165°; C2-C4-C5-S6 -109°; C4-C5-O7-C8 -172°; C5-O7-C8-C9 151°; O7-C8-C9-N10 -69° | 0.00 |
| 2 | C1-C2-C4-C5 -62°; C2-C4-C5-S6 113°; C4-C5-O7-C8 177°; C5-O7-C8-C9 -178°; O7-C8-C9-N10 62° | 1.83 |
| 3 | C1-C2-C4-C5 172°; C2-C4-C5-S6 -98°; C4-C5-O7-C8 -174°; C5-O7-C8-C9 179°; O7-C8-C9-N10 63° | 2.31 |
| 4 | C1-C2-C4-C5 -180°; C2-C4-C5-S6 103°; C4-C5-O7-C8 176°; C5-O7-C8-C9 -174°; O7-C8-C9-N10 179° | 6.49 |